# Computed geometry (gas phase, Å, at the energy minimum)

20
C4H9BO6
C -0.506 -0.487 -0.911
H -0.087 1.947 -0.698
H 3.109 -1.812 1.901
O -1.809 -0.548 -2.887
H -1.923 1.265 1.319
O 2.156 -1.751 2.004
H -0.446 -1.242 1.731
C -0.511 0.384 0.345
B 1.666 -0.632 1.402
H -2.111 0.001 -3.623
O -1.873 0.678 0.560
H 0.522 -0.757 -1.160
H -0.020 0.318 2.402
H 2.025 0.944 0.379
O 0.219 1.577 0.146
C 0.116 -0.331 1.529
O -0.892 1.413 -2.342
O 2.515 0.188 0.729
H -1.071 -1.397 -0.733
C -1.079 0.244 -2.094

Structure: O=C(O)CC(O)(O)CB(O)O

22
C6H10O6
H -1.621 -0.751 1.808
H 1.340 0.751 1.169
C -2.795 0.750 0.871
C 1.932 -0.891 -0.116
H 3.694 -0.098 -2.636
C -0.446 0.078 0.213
H -1.096 0.923 2.089
C 0.940 -0.197 0.808
H 0.282 1.341 -1.049
H -1.642 -0.891 -0.937
H 0.810 -0.846 1.675
O 3.460 -0.663 -1.889
H -4.135 0.424 -0.396
H 1.490 -1.796 -0.532
O -0.744 -1.022 -0.616
O 1.965 0.973 -1.666
O -0.509 1.283 -0.492
O -3.309 -0.002 -0.138
H 2.812 -1.205 0.446
O -3.379 1.695 1.320
C -1.468 0.224 1.345
C 2.418 -0.079 -1.278

Structure: O=C(O)CCC(O)(O)CC(=O)O

18
C4H7NO6
H 1.641 0.578 -2.026
O -0.414 -0.737 -1.648
N -0.589 1.487 -2.061
O 0.636 -1.930 2.646
H 0.030 0.469 2.391
C 0.008 0.441 -1.081
H -0.502 -1.392 -0.934
O -1.677 1.963 -1.802
O 1.370 0.607 -1.100
O -0.379 -2.145 0.675
C 0.135 -1.435 1.510
H 0.519 -2.888 2.610
H -0.461 1.800 0.478
C 0.303 0.053 1.422
C -0.508 0.725 0.321
O 0.077 1.719 -3.056
H 1.368 0.249 1.291
H -1.555 0.435 0.365

Structure: O=C(O)CCC(O)(O)[N+](=O)[O-]

28
C10H11NO6
O 1.721 -1.135 -0.115
H -0.976 -1.559 -0.199
H -1.114 3.672 1.206
O -1.400 2.412 4.847
C -0.775 2.660 1.364
H 2.467 -0.571 0.106
C -0.269 1.888 0.326
H -1.122 -0.597 -1.658
H 1.010 -3.088 -4.794
C 0.013 -2.440 -1.848
H -0.822 -3.131 -1.958
H -0.468 0.429 3.905
C -0.408 0.816 2.900
H -0.197 2.295 -0.670
H 0.785 -2.973 -1.291
C 0.571 -2.196 -3.217
O -1.739 4.054 3.477
H 1.211 0.094 -2.392
C 0.169 0.587 0.563
N -1.364 2.920 3.736
C -0.430 -1.204 -1.073
H 0.442 -0.949 2.034
C 0.692 -0.278 -0.575
C -0.834 2.108 2.633
O 0.605 -3.318 -3.948
O 1.168 0.586 -1.556
C 0.093 0.058 1.852
O 0.970 -1.141 -3.657

Structure: O=C(O)CCC(O)(O)c1ccc([N+](=O)[O-])cc1